Geometry, calculated (gas phase, Å, at the energy minimum):

CC(C)(C)[C@H]1C[C@@]2(Oc3ccccc3F)CCCC[C@@H]2S1, C18H25FOS:

Rotational constants (GHz): 0.321, 0.302, 0.203

46
CC(C)(C)[C@H]1C[C@@]2(Oc3ccccc3F)CCCC[C@@H]2S1
H -2.967 -1.390 -2.195
C -0.700 -0.246 -1.083
C -1.825 -0.561 3.484
C 3.295 0.983 -0.674
H 4.261 1.461 -0.506
C 1.180 0.169 0.503
C -1.252 -2.186 -3.224
H 3.160 2.862 1.334
C 0.171 0.826 -0.455
H 0.321 -3.343 -2.280
H -1.042 -2.992 -1.220
H 3.472 -0.016 -1.072
O -1.627 -0.858 -0.147
H -0.807 0.591 -3.043
C -1.500 0.169 -2.310
H -1.000 -1.980 2.073
C -2.835 1.392 2.506
C -2.536 0.889 1.253
H -2.214 0.946 -2.040
H -2.747 -0.743 -3.812
H 1.663 2.905 0.405
H 3.625 -0.816 1.352
C -2.217 -1.043 -2.907
C 3.374 0.192 1.683
H -3.350 2.338 2.580
H 4.305 0.735 1.854
C -1.866 -0.319 1.079
H -0.410 1.595 0.052
H 0.904 -0.926 -2.295
H -0.581 -1.877 -4.032
H -1.807 -3.051 -3.588
H 0.742 0.125 1.502
C -1.522 -1.044 2.217
H 2.844 0.120 2.634
C 0.291 -1.340 -1.489
H -1.546 -1.136 4.356
H 2.770 1.570 -1.428
F -2.900 1.595 0.167
H 1.653 2.304 2.067
H -2.704 1.043 4.615
C 2.228 2.330 1.139
C -2.475 0.660 3.631
H 0.699 1.313 -1.276
C 2.523 0.914 0.640
C -0.410 -2.581 -2.008
S 1.354 -1.581 -0.043

C=C(O)/C=C\COC, C6H10O2:

Rotational constants (GHz): 3.765, 1.328, 1.156

18
C=C(O)/C=C\COC
H -1.552 1.603 -0.181
H 2.148 1.040 0.289
H -2.890 1.102 0.883
H 3.347 0.072 -1.439
C 2.510 -0.555 -1.696
H -1.398 -0.152 2.218
C -0.831 -0.462 1.337
C 0.395 0.403 1.194
O 0.374 -1.372 -1.248
C 1.317 0.349 0.219
H 2.587 -1.217 -2.544
H 0.553 1.134 1.976
H -0.458 -1.038 -0.869
H -2.952 0.739 -0.856
C -2.299 0.830 0.006
H -0.557 -1.508 1.459
C 1.396 -0.533 -0.947
O -1.691 -0.436 0.200

O=C(Nc1ccc2ccccc2c1)Nc1ncc[nH]1, C14H12N4O:

Rotational constants (GHz): 0.804, 0.189, 0.160

31
O=C(Nc1ccc2ccccc2c1)Nc1ncc[nH]1
H -1.103 -0.845 -0.077
H -2.356 3.452 2.221
C 2.516 -1.955 0.757
H -0.398 1.254 0.042
H 2.563 -4.231 -3.246
N -2.301 3.633 1.232
H -0.965 -2.013 -2.241
C 0.517 -0.714 1.310
H 0.013 -0.087 3.229
H -3.448 5.424 0.898
H -2.638 4.974 -1.694
N -0.919 1.710 0.773
C 1.937 -2.367 -0.469
C -2.425 4.406 -0.807
H 0.267 -3.469 -3.796
C -0.861 1.253 2.056
H 3.628 -3.529 -1.137
C -1.606 2.851 0.381
C 2.626 -3.202 -1.382
C 1.833 -1.142 1.619
C -0.079 -1.120 0.141
N -1.646 3.265 -0.859
C 0.624 -1.933 -0.782
C 0.036 -2.348 -2.002
C 0.725 -3.158 -2.868
H 2.289 -0.809 2.542
N -0.153 0.092 2.253
C 2.033 -3.591 -2.555
H 3.519 -2.280 0.999
O -1.390 1.829 2.997
C -2.840 4.650 0.468

C=C(C)CC(=S)P(C)C, C7H13PS:

Rotational constants (GHz): 1.442, 0.936, 0.677

22
C=C(C)CC(=S)P(C)C
H 3.064 0.985 1.421
H -0.885 -2.536 -1.584
C -0.782 -1.466 -1.410
S -1.908 1.355 1.542
C -0.893 0.618 0.501
H -2.505 -2.807 0.678
H -0.068 2.467 -0.117
C -2.435 -1.736 0.865
H -2.602 -1.554 1.923
H -1.613 -0.948 -1.891
P -0.752 -1.193 0.408
C 2.333 0.638 -1.062
H 3.370 0.399 -0.875
H 1.802 2.198 1.704
C 0.088 1.410 -0.339
C 1.528 1.039 -0.075
C 1.998 1.188 1.340
H -0.141 1.246 -1.395
H 0.159 -1.143 -1.849
H 1.464 0.501 1.999
H -3.199 -1.209 0.293
H 1.976 0.548 -2.079

CP(C)[C@H]1CCCC[C@@H](C(=O)O)[C@@H]1[N+](=O)[O-], C10H18NO4P:

Rotational constants (GHz): 0.648, 0.397, 0.310

34
CP(C)[C@H]1CCCC[C@@H](C(=O)O)[C@@H]1[N+](=O)[O-]
C -0.669 -0.221 0.604
H -0.082 0.368 -3.543
H -2.134 -0.563 -2.551
H 0.428 1.692 2.715
O 1.384 -2.623 1.279
H -3.228 2.485 1.257
H 2.053 0.216 -2.504
H -3.321 1.332 -0.071
H -1.175 1.097 3.164
C -2.867 1.521 0.900
C 3.028 -0.933 -0.574
C -0.640 1.814 2.540
H -0.916 2.825 2.837
H 4.487 -0.523 0.518
H 1.190 -1.792 -0.992
H -1.604 0.899 -1.754
H -1.057 -1.915 -0.684
C 0.865 -0.421 0.622
H -1.049 -0.668 1.527
H 1.056 1.193 -1.435
H -2.457 -0.970 -0.265
C 1.524 -0.799 -0.693
H 1.352 0.460 1.037
O 1.104 -1.134 2.826
C 1.194 0.186 -1.834
O 3.720 -1.455 -1.405
C -1.355 -0.154 -1.906
C -1.411 -0.887 -0.564
P -1.037 1.604 0.759
H 0.135 -1.275 -2.976
N 1.157 -1.485 1.659
C -0.025 -0.246 -2.642
O 3.533 -0.375 0.547
H -3.182 0.746 1.601

CSc1nc(Cn2cncn2)ncc1/C=C\c1cc[nH]n1, C13H13N7S:

Rotational constants (GHz): 0.320, 0.222, 0.149

34
CSc1nc(Cn2cncn2)ncc1/C=C\c1cc[nH]n1
H -1.167 4.022 -1.926
H -1.475 -3.846 2.771
N -3.359 3.321 1.132
N 1.434 -1.057 -1.156
C -3.090 2.015 1.351
H 1.956 -1.692 3.674
H 2.313 -2.973 0.172
H 0.564 -2.470 -3.260
C 2.174 -2.156 0.873
N 0.113 -3.259 1.539
C 1.110 -1.743 -3.853
C 0.134 2.402 -1.769
N 1.515 0.160 0.890
C -0.533 -3.334 2.689
N 0.084 -2.735 3.741
H 0.894 2.128 0.834
C -1.833 2.854 -0.263
C 1.183 -2.259 3.187
H 0.900 -1.885 -4.910
N 1.228 -2.572 1.883
H -1.658 0.696 0.350
S 0.552 -0.077 -3.474
H 3.113 -1.930 1.375
C 1.022 1.225 0.251
H -3.612 1.445 2.099
H 2.174 -1.841 -3.666
N -2.618 3.854 0.153
H -4.029 3.899 1.603
C 1.676 -0.932 0.148
H 0.653 2.715 -2.668
C 0.932 0.014 -1.773
C 0.674 1.217 -1.092
C -2.102 1.667 0.464
C -0.922 3.127 -1.368